**Bonds broken and formed (computed, gas phase, 298.15 K, bond dissociation enthalpies in kJ/mol, ±2 kJ/mol)**

N#Cc1ccc(CCOC=O)cc1 + hydrogen chloride, Cl -> O=COCl + CCc1ccc(C#N)cc1
Broken: O-C in N#Cc1ccc(CCOC=O)cc1 386, Cl-H in hydrogen chloride, Cl 431
Formed: O-Cl in O=COCl 207, C-H in CCc1ccc(C#N)cc1 426
ΔH = 817 - 633 = 184 kJ/mol